Electron affinities of radicals (computed, gas phase, 298.15 K, from a machine-learned potential, ±0.6 kcal/mol)

radical: anion | electron affinity (kcal/mol)
NCc1nc2ccc(C[O])cc2[nH]1: NCc1nc2ccc(C[O-])cc2[nH]1 | 50.0
NCC1=Nc2ccc(CO)cc2[N]1: NCc1nc2ccc(CO)cc2[n-]1 | 77.0
C=CC(OC(=O)[CH]CO)c1ccccc1: C=CC(OC(=O)[CH-]CO)c1ccccc1 | 50.0
C=CC(OC(=O)CC[O])c1ccccc1: C=CC(OC(=O)CC[O-])c1ccccc1 | 56.4
CC(C)(C)[N]C(N)=O: CC(C)(C)[N-]C(N)=O | 57.8
CC(C)(C)NC([NH])=O: CC(C)(C)NC([NH-])=O | 59.0
C[Si](C)(C)c1cc(F)c([CH]C(=O)c2onc3ncccc23)cn1: C[Si](C)(C)c1cc(F)c([CH-]C(=O)c2onc3ncccc23)cn1 | 72.0
COC(=O)[CH]C(O)C(=O)NCCO: COC(=O)[CH-]C(O)C(=O)NCCO | 56.2
COC(=O)C[C](O)C(=O)NCCO: COC(=O)C[C-](O)C(=O)NCCO | 34.0
COC(=O)CC([O])C(=O)NCCO: COC(=O)CC([O-])C(=O)NCCO | 73.1
COC(=O)CC(O)C(=O)[N]CCO: COC(=O)CC(O)C(=O)[N-]CCO | 84.0
COC(=O)CC(O)C(=O)NCC[O]: COC(=O)CC(O)C(=O)NCC[O-] | 65.8
[NH]N1CCOC(C(F)(F)F)C1: [NH-]N1CCOC(C(F)(F)F)C1 | 15.0
[CH2]C(=O)Nc1cccc(C(=O)OCC(C)C)c1: [CH2-]C(=O)Nc1cccc(C(=O)OCC(C)C)c1 | 48.2
CC(=O)[N]c1cccc(C(=O)OCC(C)C)c1: CC(=O)[N-]c1cccc(C(=O)OCC(C)C)c1 | 66.8
C[N]Cc1cccc(NC(F)(F)F)c1F: C[N-]Cc1cccc(NC(F)(F)F)c1F | 29.2
CNCc1cccc([N]C(F)(F)F)c1F: CNCc1cccc([N-]C(F)(F)F)c1F | 68.2
CC(C)(C)c1cccc([N]C(=O)CO)c1: CC(C)(C)c1cccc([N-]C(=O)CO)c1 | 69.8
CC(C)(C)c1cccc(NC(=O)[CH]O)c1: CC(C)(C)c1cccc(NC(=O)[CH-]O)c1 | 32.7
CC(C)(C)c1cccc(NC(=O)C[O])c1: CC(C)(C)c1cccc(NC(=O)C[O-])c1 | 68.1